Calculated positions (Å) and forces (eV/Å, ±0.009), distorted molecules. Atoms in the order of the SMILES, hydrogens last

C=C(C)/C(C)=C/N(C)C

Energy above the relaxed shape: 1.205 eV

atom x y z Fx Fy Fz
C1 -3.020 0.079 0.870 -1.757 -2.599 -0.359
C2 -1.917 -0.531 0.397 0.509 3.351 1.818
C3 -1.852 -1.927 0.256 -0.065 -4.137 -1.205
C4 -0.719 0.247 0.286 4.346 0.151 -2.255
C5 -0.728 1.735 0.578 -0.128 -0.706 1.454
C6 0.448 -0.392 -0.261 -3.825 -0.969 1.232
N7 1.647 -0.028 -0.773 0.104 3.323 0.481
C8 2.033 1.426 -0.798 0.747 -2.994 -2.554
C9 2.756 -0.847 -0.525 0.668 -3.092 1.863
H10 -3.157 1.112 1.043 0.017 0.723 0.097
H11 -3.887 -0.635 0.995 0.729 1.313 0.049
H12 -1.123 -2.528 0.817 0.170 0.794 0.135
H13 -1.711 -2.255 -0.779 0.193 0.210 -0.124
H14 -2.780 -2.384 0.507 -0.971 -0.225 0.339
H15 -1.156 1.842 1.610 0.021 0.272 -0.983
H16 0.271 2.152 0.663 -0.113 -0.109 -0.186
H17 -1.294 2.294 -0.156 -0.277 0.224 0.049
H18 0.302 -1.486 -0.382 0.289 0.769 0.107
H19 1.257 1.955 -1.243 -1.396 0.982 -0.602
H20 2.878 1.455 -1.513 -0.227 0.228 0.584
H21 2.293 1.833 0.114 0.646 0.644 2.043
H22 3.301 -0.712 0.526 -1.242 -0.249 -1.881
H23 2.429 -1.955 -0.657 0.568 1.754 0.602
H24 3.473 -0.701 -1.287 0.994 0.341 -0.703

C/C(=C\Cl)CN

Energy above the relaxed shape: 0.748 eV

atom x y z Fx Fy Fz
C1 -1.303 -0.489 0.784 0.066 -0.021 -0.010
C2 -0.026 -0.516 0.012 0.109 0.774 -0.536
C3 0.878 -1.495 0.061 0.733 5.790 -3.980
Cl4 0.735 -2.750 0.911 -0.717 -7.139 4.780
C5 0.257 0.658 -0.887 -0.131 -0.034 0.083
N6 0.374 1.882 -0.093 -0.012 0.070 -0.022
H7 -1.355 -1.298 1.507 -0.040 0.018 0.019
H8 -1.399 0.466 1.297 -0.008 -0.003 0.006
H9 -2.151 -0.579 0.102 -0.028 -0.012 -0.001
H10 1.791 -1.478 -0.513 0.014 0.521 -0.320
H11 -0.588 0.790 -1.566 0.000 0.046 -0.026
H12 1.139 0.441 -1.499 0.003 -0.009 0.003
H13 0.451 2.688 -0.698 0.003 0.011 0.005
H14 1.217 1.850 0.466 0.008 -0.011 0.000